**Electron affinities of radicals (computed, isolated molecules, 298.15 K, ±0.02 eV)**

radical: anion | electron affinity (eV)
CC([NH])(O)[Si](C)(C)C: CC([NH-])(O)[Si](C)(C)C | 1.430
CCC([NH])(O)C1CC1: CCC([NH-])(O)C1CC1 | 1.555
CC([NH])(O)c1ccc(N)cc1: CC([NH-])(O)c1ccc(N)cc1 | 1.612
CC([NH])(O)c1ccco1: CC([NH-])(O)c1ccco1 | 1.661
CCCC([NH])(O)c1ccccc1: CCCC([NH-])(O)c1ccccc1 | 1.757
CC(N)([O])[Si](C)(C)C: CC(N)([O-])[Si](C)(C)C | 1.768
CC(N)(O)c1ccc([NH])cc1: CC(N)(O)c1ccc([NH-])cc1 | 1.794
CC([NH])(O)c1cccs1: CC([NH-])(O)c1cccs1 | 1.823
CCC(N)(O)C[CH]C#N: CCC(N)(O)C[CH-]C#N | 1.914
CC([NH])(O)c1ccncc1: CC([NH-])(O)c1ccncc1 | 1.952
CC([NH])(O)c1ccc(C(F)(F)F)cc1: CC([NH-])(O)c1ccc(C(F)(F)F)cc1 | 2.022
CCC([NH])(O)CCC#N: CCC([NH-])(O)CCC#N | 2.073
CCC([NH])(O)CCCO: CCC([NH-])(O)CCCO | 2.132
CC([NH])(O)c1ccc([N+](=O)[O-])cc1: CC([NH-])(O)c1ccc([N+](=O)[O-])cc1 | 2.177
CCC(N)([O])C1CC1: CCC(N)([O-])C1CC1 | 2.260
CC(N)([O])c1ccc(N)cc1: CC(N)([O-])c1ccc(N)cc1 | 2.308
CC(N)([O])c1ccco1: CC(N)([O-])c1ccco1 | 2.357
CCCC(N)([O])c1ccccc1: CCCC(N)([O-])c1ccccc1 | 2.468
CC(N)([O])c1cccs1: CC(N)([O-])c1cccs1 | 2.530
CC(N)([O])c1ccncc1: CC(N)([O-])c1ccncc1 | 2.644
CCC(N)([O])CCC#N: CCC(N)([O-])CCC#N | 2.693
CC(N)([O])c1ccc(C(F)(F)F)cc1: CC(N)([O-])c1ccc(C(F)(F)F)cc1 | 2.712
CC(N)([O])c1ccc([N+](=O)[O-])cc1: CC(N)([O-])c1ccc([N+](=O)[O-])cc1 | 2.866
CCC(N)(O)CCC[O]: CCC(N)(O)CCC[O-] | 2.872
CCC(N)([O])CCCO: CCC(N)([O-])CCCO | 2.948